## Reaction thermochemistry, computed (gas phase, 298.15 K, machine-learned potential, ±0.8 kcal/mol)

reaction: type | ΔH (kcal/mol) | ΔG (kcal/mol) | log10 K
COC(=O)C1NC1c1ccc(F)cc1 + C → CC1NC1c1ccc(F)cc1 + COC=O: exchange of groups with methane | 10.5 | 8.1 | -5.9
C#CCC1C=CC(P(C)C)C=C1 + Br → C#CCC1C=CC(P(C)C)C(Br)C1: addition of hydrogen bromide to the C=C bond | -15.6 | -4.3 | 3.2
CSCOC(=O)C(N)C=O + O → CSCO + NC(C=O)C(=O)O: hydrolysis of the C(=O)-O bond | -0.3 | -1.0 | 0.8
CC(=O)NC1CCC(c2cccs2)C1=O + C → CC + O=CNC1CCC(c2cccs2)C1=O: exchange of groups with methane | 9.0 | 8.7 | -6.4